Proton affinities of Nc1nc(Cl)c(O)nc1OC(F)(F)F, computed (gas phase, 298.15 K, from a machine-learned potential, ±0.6 kcal/mol):

| ion formed | atom | proton affinity (kcal/mol) |
| --- | --- | --- |
| Nc1[nH+]c(Cl)c(O)nc1OC(F)(F)F | N | 207.0 |
| Nc1nc(Cl)c(O)[nH+]c1OC(F)(F)F | N | 202.7 |
| [NH3+]c1nc(Cl)c(O)nc1OC(F)(F)F | N | 198.9 |
| Nc1nc(Cl)c([OH2+])nc1OC(F)(F)F | O | 173.5 |